Geometry and vibrations of CN(C)CNC(=O)c1cccc(C#N)c1, C11H13N3O, computed (gas phase, Å, at the energy minimum):

28
C11H13N3O
H 0.8658 0.6909 1.3911
H -0.1970 1.8338 -2.7213
H 0.6597 1.1521 -0.6388
N 2.6021 0.8977 4.3572
H -1.2953 3.4881 -1.4460
H 3.2147 -2.3541 3.2562
C -2.9216 0.5751 -1.2703
H -1.5132 2.4873 0.0105
C -1.9295 2.7361 -0.9772
H 2.6763 -3.9116 1.4023
C 2.3693 0.1622 3.4936
C 2.2872 -2.9041 1.3917
C -0.7672 1.0476 -2.2292
C 2.0788 -0.7398 2.4164
H -2.5685 0.2201 -0.2921
N -2.0474 1.5826 -1.8479
H -3.9151 1.0003 -1.1399
C 0.9808 -1.1806 0.3160
C 1.4794 -2.4826 0.3444
H 1.2165 -3.1477 -0.4651
C 2.5927 -2.0364 2.4326
C 1.2746 -0.3095 1.3594
O -0.4855 -1.6478 -1.4860
C 0.1121 -0.7987 -0.8470
H -0.9200 0.2215 -2.9183
N 0.0504 0.5273 -1.1333
H -2.9853 -0.2808 -1.9379
H -2.9148 3.1711 -0.8209

Harmonic vibrations (cm^-1): 26, 38, 68, 86, 114, 127, 162, 203, 251, 256, 266, 285, 336, 380, 391, 407, 444, 448, 479, 487, 561, 582, 626, 676, 696, 759, 775, 832, 849, 889, 920, 958, 993, 1013, 1016, 1061, 1073, 1082, 1107, 1122, 1138, 1186, 1190, 1217, 1238, 1300, 1314, 1328, 1345, 1383, 1408, 1444, 1452, 1466, 1486, 1487, 1500, 1511, 1513, 1527, 1551, 1630, 1650, 1738, 2282, 2949, 2968, 3072, 3075, 3085, 3122, 3139, 3145, 3192, 3199, 3212, 3219, 3659
Zero-point energy: 143.2 kcal/mol
Entropy at 298.15 K (vibrations below 60 cm^-1 counted as 60): 503.2 J/(mol K)
Rotational constants (GHz): 1.005, 0.326, 0.262